Conformers, computed (gas phase, atoms numbered as in the SMILES, hydrogens last, ±0.1 kcal/mol):

**C=Cc1cccc(/C=C\C)c1**

conformer  shape                                energy above the lowest (kcal/mol)
1          C1-C2-C3-C4 175°; C6-C7-C8-C9 -141°  0.00
2          C1-C2-C3-C4 -3°; C6-C7-C8-C9 143°    0.11
3          C1-C2-C3-C4 -6°; C6-C7-C8-C9 39°     0.14
4          C1-C2-C3-C4 -178°; C6-C7-C8-C9 40°   0.18

**C=Cc1cccc(/C=C/C=O)c1**

conformer  shape                                                     energy above the lowest (kcal/mol)
1          C1-C2-C3-C4 0°; C6-C7-C8-C9 -180°; C8-C9-C10-O11 180°     0.00
2          C1-C2-C3-C4 180°; C6-C7-C8-C9 0°; C8-C9-C10-O11 180°      0.03
3          C1-C2-C3-C4 0°; C6-C7-C8-C9 0°; C8-C9-C10-O11 -180°       0.08
4          C1-C2-C3-C4 171°; C6-C7-C8-C9 -180°; C8-C9-C10-O11 -180°  0.13

**C=Cc1cccc(/C=C\C=O)c1**

conformer  shape                                                     energy above the lowest (kcal/mol)
1          C1-C2-C3-C4 173°; C6-C7-C8-C9 -141°; C8-C9-C10-O11 -172°  0.00
2          C1-C2-C3-C4 -12°; C6-C7-C8-C9 142°; C8-C9-C10-O11 172°    0.15
3          C1-C2-C3-C4 -8°; C6-C7-C8-C9 -140°; C8-C9-C10-O11 -172°   0.16
4          C1-C2-C3-C4 -180°; C6-C7-C8-C9 179°; C8-C9-C10-O11 3°     2.20